# Computed tautomers (isolated molecules, 298.15 K, ±1.2 to 3 kJ/mol)

tautomer A	tautomer B	ΔH (A to B) (kJ/mol)	ΔG (A to B) (kJ/mol)	B at equilibrium (%)
COC(=O)C(CCN)C(=O)NCC1CC1	COC(=O)C(CCN)=C(O)NCC1CC1	24	28	<1
COC(=O)C(CCN)C(=O)NCC1CC1	COC(=O)C(CCN)C(O)=NCC1CC1	65	63	<1
COC(=O)C(CCN)C(=O)NCC1CC1	COC(O)=C(CCN)C(=O)NCC1CC1	45	47	<1
COC(=O)C(CCN)C(=O)NCC1CC1	COC(O)=C(CCN)C(O)=NCC1CC1	112	114	<1
C=CC(=S)CBr	C=CC(S)=CBr	-1	-2	67
CC(=O)c1ccc(-c2ccccc2)nn1	C=C(O)c1ccc(-c2ccccc2)nn1	35	39	<1
CP(C)CC(=O)C=C(O)S(C)=O	CP(C)C=C(O)C=C(O)S(C)=O	46	45	<1
CP(C)CC(=O)C=C(O)S(C)=O	CP(C)C=C(O)CC(=O)S(C)=O	26	25	<1
CP(C)CC(=O)C=C(O)S(C)=O	CP(C)CC(=O)CC(=O)S(C)=O	0	-4	82
CP(C)CC(=O)C=C(O)S(C)=O	CP(C)CC(O)=CC(=O)S(C)=O	-9	-10	98